Conformers of O=C(/C=C\C[N+](=O)[O-])Cc1ccccc1 (computed, gas phase, atoms numbered as in the SMILES, hydrogens last, ±0.4 kJ/mol)

conformer: shape | relative energy (kJ/mol)
- 1: O1-C2-C3-C4 -1°; C3-C4-C5-N6 -177°; C4-C5-N6-O7 -32°; O1-C2-C9-C10 116°; C2-C9-C10-C11 117° | 0.0
- 2: O1-C2-C3-C4 6°; C3-C4-C5-N6 174°; C4-C5-N6-O7 -155°; O1-C2-C9-C10 113°; C2-C9-C10-C11 -64° | 0.1
- 3: O1-C2-C3-C4 4°; C3-C4-C5-N6 177°; C4-C5-N6-O7 32°; O1-C2-C9-C10 116°; C2-C9-C10-C11 -62° | 0.1
- 4: O1-C2-C3-C4 -1°; C3-C4-C5-N6 -180°; C4-C5-N6-O7 5°; O1-C2-C9-C10 -112°; C2-C9-C10-C11 66° | 0.3
- 5: O1-C2-C3-C4 -9°; C3-C4-C5-N6 -170°; C4-C5-N6-O7 -86°; O1-C2-C9-C10 -119°; C2-C9-C10-C11 62° | 2.7